**Computed bond dissociation enthalpies (gas phase, 298.15 K, machine-learned potential, ±0.6 kcal/mol)**

**OC(Cl)COCc1nnc2c(n1)CCC2**

bond	radicals formed	bond dissociation enthalpy (kcal/mol)
C-O	[O]CC(O)Cl + [CH2]c1nnc2c(n1)CCC2	78.2
C-Cl	O[CH]COCc1nnc2c(n1)CCC2 + [Cl] (chlorine atom)	83.8
C-H	OC(Cl)CO[CH]c1nnc2c(n1)CCC2 + [H] (hydrogen atom)	86.7
C-H	OC(Cl)COCc1nnc2c(n1)[CH]CC2 + [H] (hydrogen atom)	87.1
C-H	OC(Cl)COCc1nnc2c(n1)CC[CH]2 + [H] (hydrogen atom)	87.9
C-C	O[CH]Cl + [CH2]OCc1nnc2c(n1)CCC2	89.2
C-O	[CH2]C(O)Cl + [O]Cc1nnc2c(n1)CCC2	90.1
C-H	O[C](Cl)COCc1nnc2c(n1)CCC2 + [H] (hydrogen atom)	96.6
C-H	OC(Cl)[CH]OCc1nnc2c(n1)CCC2 + [H] (hydrogen atom)	96.7
C-H	OC(Cl)COCc1nnc2c(n1)C[CH]C2 + [H] (hydrogen atom)	99.2
C-O	[OH] (hydroxyl radical) + Cl[CH]COCc1nnc2c(n1)CCC2	100.9
C-C	[CH2]OCC(O)Cl + [c]1nnc2c(n1)CCC2	102.7
O-H	[O]C(Cl)COCc1nnc2c(n1)CCC2 + [H] (hydrogen atom)	109.1

**N#Cc1cccc(NCC(N)=O)c1**

bond	radicals formed	bond dissociation enthalpy (kcal/mol)
C-N	N#Cc1cccc([NH])c1 + [CH2]C(N)=O	73.0
C-C	[CH2]Nc1cccc(C#N)c1 + N[C]=O	79.8
C-H	N#Cc1cccc(N[CH]C(N)=O)c1 + [H] (hydrogen atom)	81.1
N-H	N#Cc1cccc([N]CC(N)=O)c1 + [H] (hydrogen atom)	89.4
C-N	N#Cc1c[c]ccc1 + [NH]CC(N)=O	100.8
C-N	N#Cc1cccc(NC[C]=O)c1 + [NH2] (amino radical)	100.9
N-H	N#Cc1cccc(NCC([NH])=O)c1 + [H] (hydrogen atom)	113.1
C-H	N#Cc1c[c]cc(NCC(N)=O)c1 + [H] (hydrogen atom)	113.1
C-H	N#Cc1cc[c]c(NCC(N)=O)c1 + [H] (hydrogen atom)	113.7
C-H	N#Cc1[c]c(NCC(N)=O)ccc1 + [H] (hydrogen atom)	114.5
C-H	N#Cc1[c]ccc(NCC(N)=O)c1 + [H] (hydrogen atom)	115.6
C-C	[C]#N + NC(=O)CNc1c[c]ccc1	133.6

**c1ccc(CC2=NCCO2)cc1**

bond	radicals formed	bond dissociation enthalpy (kcal/mol)
C-H	[CH](C1=NCCO1)c1ccccc1 + [H] (hydrogen atom)	83.2
C-H	[CH]1COC(Cc2ccccc2)=N1 + [H] (hydrogen atom)	87.7
C-C	[c]1ccccc1 (phenyl radical) + [CH2]C1=NCCO1	94.7
C-H	[CH]1CN=C(Cc2ccccc2)O1 + [H] (hydrogen atom)	95.4
C-C	[CH2]c1ccccc1 (benzyl radical) + [C]1=NCCO1	96.1
C-H	[c]1cccc(CC2=NCCO2)c1 + [H] (hydrogen atom)	112.6
C-H	[c]1ccccc1CC1=NCCO1 + [H] (hydrogen atom)	112.9
C-H	[c]1ccc(CC2=NCCO2)cc1 + [H] (hydrogen atom)	112.9